Imine formation with methylamine with CN by substituent (calculated, isolated molecules, 298.15 K, ±2 kJ/mol)

substituent: molecule; product; reaction enthalpy (kJ/mol)
H: CS(=O)(=O)CCCC=O; CN=CCCCS(C)(=O)=O + O; -20.7
phenyl: CS(=O)(=O)CC(CC=O)c1ccccc1; CN=CCC(CS(C)(=O)=O)c1ccccc1 + O; -22.7
4-pyridyl: CS(=O)(=O)CC(CC=O)c1ccncc1; CN=CCC(CS(C)(=O)=O)c1ccncc1 + O; -18.5
aminomethyl: CS(=O)(=O)CC(CN)CC=O; CN=CCC(CN)CS(C)(=O)=O + O; -22.2
hydroxy: CS(=O)(=O)CC(O)CC=O; CN=CCC(O)CS(C)(=O)=O + O; -27.1
dimethylphosphino: CP(C)C(CC=O)CS(C)(=O)=O; CN=CCC(CS(C)(=O)=O)P(C)C + O; -20.0
bromo: CS(=O)(=O)CC(Br)CC=O; CN=CCC(Br)CS(C)(=O)=O + O; -14.5
methyl: CC(CC=O)CS(C)(=O)=O; CN=CCC(C)CS(C)(=O)=O + O; -17.1
propynyl: CC#CC(CC=O)CS(C)(=O)=O; CC#CC(CC=NC)CS(C)(=O)=O + O; -23.2